Computed conformers of CCO[SiH2][S@](C)=O (isolated molecules, atoms numbered as in the SMILES, hydrogens last, machine-learned potential, ±0.1 kcal/mol):

| conformer | shape | energy above the lowest (kcal/mol) |
| --- | --- | --- |
| 1 | C1-C2-O3-Si4 173°; C2-O3-Si4-S5 70°; O3-Si4-S5-C6 57° | 0.00 |
| 2 | C1-C2-O3-Si4 162°; C2-O3-Si4-S5 72°; O3-Si4-S5-C6 58° | 0.01 |
| 3 | C1-C2-O3-Si4 -174°; C2-O3-Si4-S5 -69°; O3-Si4-S5-C6 172° | 0.26 |